# Bond lengths and angles of C=C[C@H](Cl)O/C=C/C(C)(C)C, computed (gas phase, atoms numbered as in the SMILES, hydrogens last)

bond: length (Å)
C1=C2: 1.330
C2-C3: 1.491
C3-Cl4: 1.823
C3-O5: 1.376
O5-C6: 1.375
C6=C7: 1.331
C7-C8: 1.508
C8-C9: 1.532
C8-C10: 1.531
C8-C11: 1.524
C1-H12: 1.079
C1-H13: 1.079
C2-H14: 1.081
C3-H15: 1.090
C6-H16: 1.078
C7-H17: 1.084
C9-H18: 1.091
C9-H19: 1.090
C9-H20: 1.091
C10-H21: 1.091
C10-H22: 1.090
C10-H23: 1.091
C11-H24: 1.090
C11-H25: 1.091
C11-H26: 1.090

angle: value (degrees)
C1-C2-C3: 123.9
C2-C3-Cl4: 107.7
C2-C3-O5: 110.7
Cl4-C3-O5: 111.3
C3-O5-C6: 118.0
O5-C6-C7: 127.4
C6-C7-C8: 124.7
C7-C8-C9: 108.3
C7-C8-C10: 108.3
C7-C8-C11: 112.8
C9-C8-C10: 109.0
C9-C8-C11: 109.2
C10-C8-C11: 109.2